Computed positions (Å), a relaxed molecule. Atoms in the order of the SMILES, hydrogens last

# O=[N+]([O-])c1ccc(/C=C\C=C\CO)cc1

| atom | x (Å) | y (Å) | z (Å) |
| --- | --- | --- | --- |
| O1 | 4.389 | 2.304 | 0.019 |
| N2 | 4.364 | 1.164 | -0.420 |
| O3 | 5.274 | 0.638 | -1.044 |
| C4 | 3.157 | 0.368 | -0.178 |
| C5 | 2.123 | 0.924 | 0.558 |
| C6 | 0.983 | 0.166 | 0.782 |
| C7 | 0.868 | -1.131 | 0.268 |
| C8 | -0.320 | -1.967 | 0.490 |
| C9 | -1.607 | -1.572 | 0.476 |
| C10 | -2.109 | -0.246 | 0.162 |
| C11 | -3.410 | 0.066 | 0.237 |
| C12 | -3.981 | 1.404 | -0.112 |
| O13 | -3.033 | 2.328 | -0.603 |
| C14 | 1.947 | -1.665 | -0.449 |
| C15 | 3.092 | -0.921 | -0.683 |
| H16 | 2.224 | 1.924 | 0.952 |
| H17 | 0.186 | 0.575 | 1.384 |
| H18 | -0.120 | -3.020 | 0.651 |
| H19 | -2.360 | -2.326 | 0.675 |
| H20 | -1.409 | 0.512 | -0.159 |
| H21 | -4.124 | -0.682 | 0.567 |
| H22 | -4.804 | 1.272 | -0.822 |
| H23 | -4.410 | 1.863 | 0.780 |
| H24 | -2.717 | 2.009 | -1.451 |
| H25 | 1.877 | -2.672 | -0.837 |
| H26 | 3.923 | -1.318 | -1.245 |

Double bonds: O1=N2, C8=C9, C10=C11
Aromatic bonds: C4:C5, C4:C15, C5:C6, C6:C7, C7:C14, C14:C15